Calculated enthalpies of isomers (isolated molecules, 298.15 K)

C10H12O4 (±0.03 eV)

isomer,enthalpy above the lowest of these (eV)
O=C(O)CCOCOc1ccccc1,0.000
COCOC(=O)OCc1ccccc1,0.142
CC(=O)OCOCOc1ccccc1,0.180
CC[C@@H](OC(=O)c1ccoc1)C(C)=O,0.284
C=C(C)COC(=O)OCc1ccco1,0.921
C=C[C@@H](OC(=O)CC#CC)C(=O)OC,1.887

C8H14NO2P (±0.01 eV)

isomer,enthalpy above the lowest of these (eV)
C=C(C)/C=N/OC(=O)CP(C)C,0.000
C=C(C)/C=N\OC(=O)CP(C)C,0.187

C11H15N3O (±0.03 eV)

isomer,enthalpy above the lowest of these (eV)
Cc1ccnc(C(=O)N[C@@H]2CCNC2)c1,0.000
O=C(Nc1ccncc1)[C@@H]1CCCNC1,0.159
Oc1cnc(/N=C/C2CCCCC2)nc1,0.790
COc1ccc([C@@](N)(C#N)CCN)cc1,1.083

C10H13BClF3O4S (±0.013 eV)

isomer,enthalpy above the lowest of these (eV)
O=C[C@@]1(C(F)F)C[C@@](O[C@@H]2CCS[C@H]2F)(B(O)O)[C@H]1Cl,0.000
O=C[C@@]1(C(F)F)C[C@@](O[C@@H]2CCS[C@@H]2F)(B(O)O)[C@H]1Cl,0.091
O=C[C@@]1(C(F)F)C[C@](O[C@@H]2CCS[C@H]2F)(B(O)O)[C@H]1Cl,0.117
O=C[C@@]1(C(F)F)C[C@@](O[C@H]2CCS[C@@H]2F)(B(O)O)[C@@H]1Cl,0.253

C7H4F5N (±0.02 eV)

isomer,enthalpy above the lowest of these (eV)
FC(F)c1ccncc1C(F)(F)F,0.000
FC(F)c1cccnc1C(F)(F)F,0.006

C11H14FN3O5S (±0.013 eV)

isomer,enthalpy above the lowest of these (eV)
CS(=O)(=O)[C@@]1(Cc2nncnc2C(=O)O)COC[C@H](F)C1,0.000
CS(=O)(=O)[C@@]1(Cc2nncnc2C(=O)O)COC[C@@H](F)C1,0.026

C12H17ClN2OS (±0.012 eV)

isomer,enthalpy above the lowest of these (eV)
CO[C@@]1([C@@H](C)c2ncsn2)[C@@H]2CC[C@H](Cl)C[C@@H]21,0.000
CO[C@@]1([C@@H](C)c2ncsn2)[C@@H]2C[C@H](Cl)CC[C@@H]21,0.046
CO[C@@]1([C@@H](C)c2ncsn2)[C@H]2CC[C@@H](Cl)C[C@@H]21,1.049
CO[C@@]1([C@@H](C)c2ncsn2)[C@@H]2CC[C@@H](Cl)C[C@H]21,1.076

C9H12BF3N2O4 (±0.04 eV)

isomer,enthalpy above the lowest of these (eV)
COc1cnc(B(O)OC(C)(C)OC(F)(F)F)nc1,0.000
C[C@@H](Oc1ccc(B(O)O)cc1NN)OC(F)(F)F,0.277